**Computed conformers (isolated molecules, atoms numbered as in the SMILES, hydrogens last, from a machine-learned potential, ±0.1 kcal/mol)**

C[S@](=O)C[C@@H](C#N)CF

conformer: shape | relative energy (kcal/mol)
1: C1-S2-C4-C5 171°; S2-C4-C5-C6 71°; C4-C5-C8-F9 -56° | 0.00
2: C1-S2-C4-C5 97°; S2-C4-C5-C6 168°; C4-C5-C8-F9 -51° | 0.39
3: C1-S2-C4-C5 180°; S2-C4-C5-C6 163°; C4-C5-C8-F9 178° | 0.93
4: C1-S2-C4-C5 175°; S2-C4-C5-C6 72°; C4-C5-C8-F9 177° | 1.20
5: C1-S2-C4-C5 60°; S2-C4-C5-C6 -80°; C4-C5-C8-F9 164° | 1.84

C=C[C@H]1C[C@H](C=C)C(=O)O1

1: C1-C2-C3-C4 -115°; C4-C5-C6-C7 16° | 0.00
2: C1-C2-C3-C4 118°; C4-C5-C6-C7 -117° | 0.81
3: C1-C2-C3-C4 117°; C4-C5-C6-C7 5° | 0.90
4: C1-C2-C3-C4 121°; C4-C5-C6-C7 17° | 1.05
5: C1-C2-C3-C4 -115°; C4-C5-C6-C7 5° | 1.17

C=C[C@H]1C[C@@H](C=C)C(=O)O1

1: C1-C2-C3-C4 117°; C4-C5-C6-C7 -16° | 0.00
2: C1-C2-C3-C4 -114°; C4-C5-C6-C7 -15° | 0.28
3: C1-C2-C3-C4 118°; C4-C5-C6-C7 -119° | 0.46
4: C1-C2-C3-C4 -114°; C4-C5-C6-C7 -118° | 0.68
5: C1-C2-C3-C4 16°; C4-C5-C6-C7 -15° | 0.98